# Calculated bond lengths and angles (isolated molecules, atoms numbered as in the SMILES, hydrogens last)

## C[C@H](CO)[C@@]1(/C=N\c2nnns2)C[C@@H](S(C)(=O)=O)C1

| bond | length (Å) |
| --- | --- |
| C1-C2 | 1.525 |
| C2-C3 | 1.530 |
| C3-O4 | 1.414 |
| C2-C5 | 1.542 |
| C5-C6 | 1.501 |
| C6=N7 | 1.275 |
| N7-C8 | 1.371 |
| C8:N9 | 1.316 |
| N9:N10 | 1.356 |
| N10:N11 | 1.272 |
| N11:S12 | 1.692 |
| C5-C13 | 1.566 |
| C13-C14 | 1.542 |
| C14-S15 | 1.770 |
| S15-C16 | 1.765 |
| S15=O17 | 1.436 |
| S15=O18 | 1.434 |
| C14-C19 | 1.539 |
| C19-C5 | 1.551 |
| S12:C8 | 1.705 |
| C1-H20 | 1.088 |
| C1-H21 | 1.088 |
| C1-H22 | 1.089 |
| C2-H23 | 1.097 |
| C3-H24 | 1.091 |
| C3-H25 | 1.094 |
| O4-H26 | 0.966 |
| C6-H27 | 1.091 |
| C13-H28 | 1.087 |
| C13-H29 | 1.088 |
| C14-H30 | 1.090 |
| C16-H31 | 1.087 |
| C16-H32 | 1.087 |
| C16-H33 | 1.087 |
| C19-H34 | 1.083 |
| C19-H35 | 1.087 |

| angle | value (degrees) |
| --- | --- |
| C1-C2-C3 | 109.4 |
| C1-C2-C5 | 113.3 |
| C3-C2-C5 | 111.7 |
| C2-C3-O4 | 111.7 |
| C2-C5-C6 | 107.9 |
| C2-C5-C13 | 116.6 |
| C2-C5-C19 | 119.2 |
| C6-C5-C13 | 105.8 |
| C6-C5-C19 | 117.7 |
| C13-C5-C19 | 87.9 |
| C5-C6-N7 | 133.4 |
| C6-N7-C8 | 124.7 |
| N7-C8-N9 | 124.6 |
| N7-C8-S12 | 123.4 |

## C[C@H](CO)[C@H]1[C@H](Cl)[C@H](F)SC[C@]1(N)NC(=O)c1ccccn1

| bond | length (Å) |
| --- | --- |
| C1-C2 | 1.527 |
| C2-C3 | 1.522 |
| C3-O4 | 1.425 |
| C2-C5 | 1.552 |
| C5-C6 | 1.533 |
| C6-Cl7 | 1.803 |
| C6-C8 | 1.521 |
| C8-F9 | 1.378 |
| C8-S10 | 1.791 |
| S10-C11 | 1.803 |
| C11-C12 | 1.535 |
| C12-N13 | 1.456 |
| C12-N14 | 1.457 |
| N14-C15 | 1.352 |
| C15=O16 | 1.222 |
| C15-C17 | 1.506 |
| C17:C18 | 1.389 |
| C18:C19 | 1.388 |
| C19:C20 | 1.389 |
| C20:C21 | 1.390 |
| C21:N22 | 1.333 |
| C12-C5 | 1.561 |
| N22:C17 | 1.336 |
| C1-H23 | 1.088 |
| C1-H24 | 1.091 |
| C1-H25 | 1.088 |
| C2-H26 | 1.090 |
| C3-H27 | 1.092 |
| C3-H28 | 1.093 |
| O4-H29 | 0.958 |
| C5-H30 | 1.092 |
| C6-H31 | 1.089 |
| C8-H32 | 1.089 |
| C11-H33 | 1.087 |
| C11-H34 | 1.090 |
| N13-H35 | 1.015 |
| N13-H36 | 1.014 |
| N14-H37 | 1.011 |
| C18-H38 | 1.079 |
| C19-H39 | 1.080 |
| C20-H40 | 1.080 |
| C21-H41 | 1.082 |

| angle | value (degrees) |
| --- | --- |
| C1-C2-C3 | 111.6 |
| C1-C2-C5 | 112.1 |
| C3-C2-C5 | 115.0 |
| C2-C3-O4 | 106.6 |
| C2-C5-C6 | 114.8 |
| C2-C5-C12 | 110.5 |
| C6-C5-C12 | 111.7 |
| C5-C6-Cl7 | 111.2 |
| C5-C6-C8 | 115.1 |
| Cl7-C6-C8 | 105.7 |
| C6-C8-F9 | 109.6 |
| C6-C8-S10 | 111.8 |
| F9-C8-S10 | 110.3 |
| C8-S10-C11 | 95.8 |

## C[C@H](CO)[C@H]1[C@H](Cl)[C@H](F)SC[C@@]1(N)NC(=O)c1ccccn1

| bond | length (Å) |
| --- | --- |
| C1-C2 | 1.527 |
| C2-C3 | 1.523 |
| C3-O4 | 1.427 |
| C2-C5 | 1.546 |
| C5-C6 | 1.543 |
| C6-Cl7 | 1.799 |
| C6-C8 | 1.521 |
| C8-F9 | 1.385 |
| C8-S10 | 1.786 |
| S10-C11 | 1.800 |
| C11-C12 | 1.541 |
| C12-N13 | 1.460 |
| C12-N14 | 1.451 |
| N14-C15 | 1.344 |
| C15=O16 | 1.226 |
| C15-C17 | 1.504 |
| C17:C18 | 1.389 |
| C18:C19 | 1.388 |
| C19:C20 | 1.389 |
| C20:C21 | 1.390 |
| C21:N22 | 1.333 |
| C12-C5 | 1.553 |
| N22:C17 | 1.337 |
| C1-H23 | 1.092 |
| C1-H24 | 1.089 |
| C1-H25 | 1.088 |
| C2-H26 | 1.090 |
| C3-H27 | 1.088 |
| C3-H28 | 1.095 |
| O4-H29 | 0.957 |
| C5-H30 | 1.095 |
| C6-H31 | 1.088 |
| C8-H32 | 1.089 |
| C11-H33 | 1.090 |
| C11-H34 | 1.088 |
| N13-H35 | 1.015 |
| N13-H36 | 1.014 |
| N14-H37 | 1.008 |
| C18-H38 | 1.079 |
| C19-H39 | 1.080 |
| C20-H40 | 1.080 |
| C21-H41 | 1.082 |

| angle | value (degrees) |
| --- | --- |
| C1-C2-C3 | 110.2 |
| C1-C2-C5 | 116.4 |
| C3-C2-C5 | 114.4 |
| C2-C3-O4 | 106.0 |
| C2-C5-C6 | 111.7 |
| C2-C5-C12 | 116.9 |
| C6-C5-C12 | 110.0 |
| C5-C6-Cl7 | 112.1 |
| C5-C6-C8 | 114.2 |
| Cl7-C6-C8 | 106.2 |
| C6-C8-F9 | 108.9 |
| C6-C8-S10 | 112.1 |
| F9-C8-S10 | 110.8 |
| C8-S10-C11 | 96.3 |

## C[C@H](CO)[C@H]1[C@@H](Cl)[C@H](F)SC[C@@]1(N)NC(=O)c1ccccn1

| bond | length (Å) |
| --- | --- |
| C1-C2 | 1.527 |
| C2-C3 | 1.524 |
| C3-O4 | 1.422 |
| C2-C5 | 1.545 |
| C5-C6 | 1.524 |
| C6-Cl7 | 1.797 |
| C6-C8 | 1.528 |
| C8-F9 | 1.387 |
| C8-S10 | 1.807 |
| S10-C11 | 1.797 |
| C11-C12 | 1.544 |
| C12-N13 | 1.457 |
| C12-N14 | 1.458 |
| N14-C15 | 1.344 |
| C15=O16 | 1.226 |
| C15-C17 | 1.506 |
| C17:C18 | 1.389 |
| C18:C19 | 1.388 |
| C19:C20 | 1.389 |
| C20:C21 | 1.390 |
| C21:N22 | 1.333 |
| C12-C5 | 1.560 |
| N22:C17 | 1.337 |
| C1-H23 | 1.089 |
| C1-H24 | 1.091 |
| C1-H25 | 1.085 |
| C2-H26 | 1.094 |
| C3-H27 | 1.094 |
| C3-H28 | 1.093 |
| O4-H29 | 0.958 |
| C5-H30 | 1.094 |
| C6-H31 | 1.085 |
| C8-H32 | 1.088 |
| C11-H33 | 1.089 |
| C11-H34 | 1.087 |
| N13-H35 | 1.014 |
| N13-H36 | 1.015 |
| N14-H37 | 1.008 |
| C18-H38 | 1.079 |
| C19-H39 | 1.081 |
| C20-H40 | 1.080 |
| C21-H41 | 1.082 |

| angle | value (degrees) |
| --- | --- |
| C1-C2-C3 | 109.4 |
| C1-C2-C5 | 112.3 |
| C3-C2-C5 | 111.8 |
| C2-C3-O4 | 108.6 |
| C2-C5-C6 | 112.4 |
| C2-C5-C12 | 114.5 |
| C6-C5-C12 | 114.1 |
| C5-C6-Cl7 | 112.8 |
| C5-C6-C8 | 114.8 |
| Cl7-C6-C8 | 110.6 |
| C6-C8-F9 | 106.4 |
| C6-C8-S10 | 115.2 |
| F9-C8-S10 | 106.9 |
| C8-S10-C11 | 98.2 |

## C[C@H](CO)[C@H]1[C@@H](Cl)[C@@H](F)SC[C@@]1(N)NC(=O)c1ccccn1

| bond | length (Å) |
| --- | --- |
| C1-C2 | 1.528 |
| C2-C3 | 1.536 |
| C3-O4 | 1.412 |
| C2-C5 | 1.556 |
| C5-C6 | 1.536 |
| C6-Cl7 | 1.788 |
| C6-C8 | 1.519 |
| C8-F9 | 1.371 |
| C8-S10 | 1.802 |
| S10-C11 | 1.802 |
| C11-C12 | 1.542 |
| C12-N13 | 1.465 |
| C12-N14 | 1.449 |
| N14-C15 | 1.344 |
| C15=O16 | 1.228 |
| C15-C17 | 1.502 |
| C17:C18 | 1.389 |
| C18:C19 | 1.388 |
| C19:C20 | 1.389 |
| C20:C21 | 1.391 |
| C21:N22 | 1.332 |
| C12-C5 | 1.548 |
| N22:C17 | 1.336 |
| C1-H23 | 1.092 |
| C1-H24 | 1.091 |
| C1-H25 | 1.088 |
| C2-H26 | 1.092 |
| C3-H27 | 1.091 |
| C3-H28 | 1.093 |
| O4-H29 | 0.969 |
| C5-H30 | 1.100 |
| C6-H31 | 1.088 |
| C8-H32 | 1.095 |
| C11-H33 | 1.093 |
| C11-H34 | 1.088 |
| N13-H35 | 1.013 |
| N13-H36 | 1.016 |
| N14-H37 | 1.010 |
| C18-H38 | 1.079 |
| C19-H39 | 1.080 |
| C20-H40 | 1.080 |
| C21-H41 | 1.082 |

| angle | value (degrees) |
| --- | --- |
| C1-C2-C3 | 110.0 |
| C1-C2-C5 | 111.0 |
| C3-C2-C5 | 117.8 |
| C2-C3-O4 | 113.2 |
| C2-C5-C6 | 114.7 |
| C2-C5-C12 | 116.1 |
| C6-C5-C12 | 114.5 |
| C5-C6-Cl7 | 114.9 |
| C5-C6-C8 | 111.9 |
| Cl7-C6-C8 | 110.5 |
| C6-C8-F9 | 109.8 |
| C6-C8-S10 | 114.3 |
| F9-C8-S10 | 108.5 |
| C8-S10-C11 | 93.9 |

## C[C@H](CO)[C@H]1CCN(C)[C@H]2CCCC[C@]12C

| bond | length (Å) |
| --- | --- |
| C1-C2 | 1.526 |
| C2-C3 | 1.523 |
| C3-O4 | 1.426 |
| C2-C5 | 1.547 |
| C5-C6 | 1.528 |
| C6-C7 | 1.516 |
| C7-N8 | 1.456 |
| N8-C9 | 1.453 |
| N8-C10 | 1.466 |
| C10-C11 | 1.527 |
| C11-C12 | 1.524 |
| C12-C13 | 1.520 |
| C13-C14 | 1.523 |
| C14-C15 | 1.535 |
| C15-C16 | 1.534 |
| C15-C5 | 1.554 |
| C15-C10 | 1.556 |
| C1-H17 | 1.088 |
| C1-H18 | 1.090 |
| C1-H19 | 1.089 |
| C2-H20 | 1.096 |
| C3-H21 | 1.094 |
| C3-H22 | 1.092 |
| O4-H23 | 0.958 |
| C5-H24 | 1.099 |
| C6-H25 | 1.092 |
| C6-H26 | 1.091 |
| C7-H27 | 1.106 |
| C7-H28 | 1.091 |
| C9-H29 | 1.089 |
| C9-H30 | 1.086 |
| C9-H31 | 1.102 |
| C10-H32 | 1.110 |
| C11-H33 | 1.092 |
| C11-H34 | 1.089 |
| C12-H35 | 1.091 |
| C12-H36 | 1.095 |
| C13-H37 | 1.091 |
| C13-H38 | 1.092 |
| C14-H39 | 1.091 |
| C14-H40 | 1.096 |
| C16-H41 | 1.088 |
| C16-H42 | 1.087 |
| C16-H43 | 1.086 |

| angle | value (degrees) |
| --- | --- |
| C1-C2-C3 | 110.3 |
| C1-C2-C5 | 117.1 |
| C3-C2-C5 | 114.0 |
| C2-C3-O4 | 107.0 |
| C2-C5-C6 | 109.7 |
| C2-C5-C15 | 121.2 |
| C6-C5-C15 | 109.6 |
| C5-C6-C7 | 111.4 |
| C6-C7-N8 | 112.3 |
| C7-N8-C9 | 108.6 |
| C7-N8-C10 | 109.8 |
| C9-N8-C10 | 113.2 |
| N8-C10-C11 | 112.1 |
| N8-C10-C15 | 109.9 |